# Conformers of O=[N+]([O-])[C@]12[C@H]3CC[C@@H](OC(F)(F)F)[C@@H]3CO[C@H]1CC[C@H]2F (calculated, gas phase, atoms numbered as in the SMILES, hydrogens last, machine-learned potential, ±0.1 kcal/mol)

{"conformer": "1", "shape": "O1-N2-C4-C5 -143°; C7-C8-O9-C10 -88°; C8-O9-C10-F11 -65°; N2 on C4 equatorial; C20 on C4 axial; C6 on C5 equatorial; C8 on C14 equatorial; C18 on C17 equatorial", "delta_e_kcal_per_mol": 0.00}
{"conformer": "2", "shape": "O1-N2-C4-C5 39°; C7-C8-O9-C10 -134°; C8-O9-C10-F11 -177°; N2 on C4 equatorial; C20 on C4 axial; C6 on C5 equatorial; C8 on C14 equatorial; C18 on C17 equatorial", "delta_e_kcal_per_mol": 0.11}
{"conformer": "3", "shape": "O1-N2-C4-C5 -144°; C7-C8-O9-C10 -175°; C8-O9-C10-F11 162°; N2 on C4 equatorial; C20 on C4 axial; C6 on C5 equatorial; C8 on C14 equatorial; C18 on C17 equatorial", "delta_e_kcal_per_mol": 1.15}
{"conformer": "4", "shape": "O1-N2-C4-C5 -65°; C7-C8-O9-C10 -90°; C8-O9-C10-F11 175°; N2 on C4 equatorial; C20 on C4 axial; C6 on C5 equatorial; C8 on C14 equatorial; C18 on C17 equatorial", "delta_e_kcal_per_mol": 1.37}